Deprotonation enthalpies (calculated, isolated molecules, 298.15 K, ±0.02 eV):

N#CCC=NCC=O:

| ion formed | atom | deprotonation enthalpy (eV) |
| --- | --- | --- |
| N#C[CH-]C=NCC=O | C | 14.490 |
| N#CCC=N[CH-]C=O | C | 14.700 |

C#Cc1cccnc1P(=O)(OC)OC:

| ion formed | atom | deprotonation enthalpy (eV) |
| --- | --- | --- |
| [C-]#Cc1cccnc1P(=O)(OC)OC | C | 15.619 |

CC(=O)OC(CCCl)C1CC1:

| ion formed | atom | deprotonation enthalpy (eV) |
| --- | --- | --- |
| [CH2-]C(=O)OC(CCCl)C1CC1 | C | 15.830 |